**Conformers (computed, gas phase, atoms numbered as in the SMILES, hydrogens last, from a machine-learned potential, ±0.1 kcal/mol)**

N#C[C@H]1CC[C@H]2CCC[C@H]2C1:

conformer: shape | ΔE (kcal/mol)
- 1: C2 on C3 equatorial; C7 on C6 axial; C9 on C10 equatorial | 0.00
- 2: differs in other angles | 3.00
- 3: differs in other angles | 3.50

N#C[C@H]1CC[C@H]2CCC[C@@H]2C1:

- 1: C2 on C3 axial; C7 on C6 equatorial; C9 on C10 equatorial | 0.00
- 2: differs in other angles | 6.10

N#C[C@H]1CC[C@@H]2CCC[C@H]2C1:

- 1: C2 on C3 equatorial; C7 on C6 equatorial; C9 on C10 equatorial | 0.00
- 2: differs in other angles | 5.95

N#C[C@H]1CC[C@H]2CCN[C@H](/C(=N\O)B(O)O)[C@]21CO:

- 1: N9-C10-C11-N12 140°; C11-N12-O13-H32 -178°; C10-C11-B14-O15 -7°; C11-B14-O15-H33 179°; C11-B14-O16-H34 0°; hydrogen bond N9-H···O15 2.25 Å; hydrogen bond O16-H···N12 2.21 Å | 0.00
- 2: N9-C10-C11-N12 147°; C11-N12-O13-H32 -175°; C10-C11-B14-O15 -20°; C11-B14-O15-H33 180°; C11-B14-O16-H34 1°; hydrogen bond N9-H···O15 2.25 Å; hydrogen bond O16-H···N12 2.25 Å | 2.36
- 3: N9-C10-C11-N12 148°; C11-N12-O13-H32 -176°; C10-C11-B14-O15 -176°; C11-B14-O15-H33 1°; C11-B14-O16-H34 -179°; hydrogen bond O15-H···N12 2.18 Å | 2.83
- 4: N9-C10-C11-N12 -38°; C11-N12-O13-H32 17°; C10-C11-B14-O15 -51°; C11-B14-O15-H33 169°; C11-B14-O16-H34 178°; hydrogen bond O13-H···N9 1.77 Å | 8.60

N#C[C@H]1CC[C@H]2CCN[C@@H](/C(=N/O)B(O)O)[C@]21CO:

- 1: N9-C10-C11-N12 39°; C11-N12-O13-H32 179°; C10-C11-B14-O15 178°; C11-B14-O15-H33 0°; C11-B14-O16-H34 179°; C5 on C6 equatorial; C11 on C10 equatorial; C18 on C17 equatorial; C3 on C17 axial; hydrogen bond O15-H···O13 1.86 Å; hydrogen bond O19-H···O16 1.98 Å | 0.00
- 2: N9-C10-C11-N12 -94°; C11-N12-O13-H32 175°; C10-C11-B14-O15 -117°; C11-B14-O15-H33 -7°; C11-B14-O16-H34 180°; C5 on C6 equatorial; C11 on C10 equatorial; C18 on C17 equatorial; C3 on C17 axial; hydrogen bond O19-H···O16 2.00 Å | 3.95
- 3: N9-C10-C11-N12 -127°; C11-N12-O13-H32 -177°; C10-C11-B14-O15 -83°; C11-B14-O15-H33 171°; C11-B14-O16-H34 -174°; C5 on C6 equatorial; C11 on C10 equatorial; C18 on C17 equatorial; C3 on C17 axial | 6.03
- 4: N9-C10-C11-N12 17°; C11-N12-O13-H32 -8°; C10-C11-B14-O15 33°; C11-B14-O15-H33 -179°; C11-B14-O16-H34 -175°; C5 on C6 equatorial; C11 on C10 equatorial; C18 on C17 equatorial; C3 on C17 axial; hydrogen bond O13-H···O16 1.87 Å | 10.87

N#C[C@H]1CC[C@@H]2CCN[C@H](/C(=N/O)B(O)O)[C@]21CO:

- 1: N9-C10-C11-N12 137°; C11-N12-O13-H32 -178°; C10-C11-B14-O15 21°; C11-B14-O15-H33 1°; C11-B14-O16-H34 -5°; C5 on C6 equatorial; C11 on C10 equatorial; C18 on C17 axial; C3 on C17 equatorial; hydrogen bond O15-H···N9 1.90 Å; hydrogen bond O16-H···O13 1.95 Å | 0.00
- 2: N9-C10-C11-N12 -14°; C11-N12-O13-H32 -178°; C10-C11-B14-O15 170°; C11-B14-O15-H33 4°; C11-B14-O16-H34 -177°; hydrogen bond O15-H···O13 1.90 Å | 8.82
- 3: N9-C10-C11-N12 -59°; C11-N12-O13-H32 8°; C10-C11-B14-O15 -27°; C11-B14-O15-H33 171°; C11-B14-O16-H34 179°; C5 on C6 equatorial; C11 on C10 equatorial; C18 on C17 axial; C3 on C17 equatorial; hydrogen bond O13-H···O16 1.88 Å | 14.98